Computed bonds broken and formed (gas phase, 298.15 K, bond dissociation enthalpies in kcal/mol, ±0.6 kcal/mol)

COC(C)(O)c1ccc(Cl)cc1 + Br -> COC(C)(O)Br + Clc1ccccc1
Broken: C-C in COC(C)(O)c1ccc(Cl)cc1 101.1, Br-H in Br 87.2
Formed: C-Br in COC(C)(O)Br 70.3, C-H in Clc1ccccc1 113.4
ΔH = 188.3 - 183.7 = 4.6 kcal/mol